Isomers of C9H16N4O2 (computed, isolated molecules, 298.15 K, from a machine-learned potential, ±0.2 kcal/mol)

isomer	relative enthalpy (kcal/mol)
CC(C)(C)[C@H]1CO[C@H](Oc2nn[nH]n2)C1	0.0
CC(C)(C)[C@H]1CO[C@@H](Oc2nn[nH]n2)C1	0.2